# Conformers, computed (gas phase, atoms numbered as in the SMILES, hydrogens last, from a machine-learned potential, ±0.1 kcal/mol)

## O=C(O)CC/C(Cl)=N/O

conformer,shape,relative energy (kcal/mol)
1,O1-C2-O3-H10 0°; O1-C2-C4-C5 -22°; C2-C4-C5-C6 -70°; C4-C5-C6-Cl7 179°; C6-N8-O9-H15 -179°,0.00
2,O1-C2-O3-H10 0°; O1-C2-C4-C5 3°; C2-C4-C5-C6 -177°; C4-C5-C6-Cl7 66°; C6-N8-O9-H15 179°,0.29
3,O1-C2-O3-H10 -1°; O1-C2-C4-C5 18°; C2-C4-C5-C6 70°; C4-C5-C6-Cl7 -176°; C6-N8-O9-H15 1°,1.24
4,O1-C2-O3-H10 -2°; O1-C2-C4-C5 115°; C2-C4-C5-C6 -62°; C4-C5-C6-Cl7 -67°; C6-N8-O9-H15 180°,1.68

## O=C(O)CC/C(Cl)=N\O

conformer,shape,relative energy (kcal/mol)
1,O1-C2-O3-H10 0°; O1-C2-C4-C5 -3°; C2-C4-C5-C6 177°; C4-C5-C6-Cl7 -87°; C6-N8-O9-H15 178°,0.00
2,O1-C2-O3-H10 0°; O1-C2-C4-C5 6°; C2-C4-C5-C6 61°; C4-C5-C6-Cl7 35°; C6-N8-O9-H15 175°,0.66
3,O1-C2-O3-H10 2°; O1-C2-C4-C5 -91°; C2-C4-C5-C6 -69°; C4-C5-C6-Cl7 -74°; C6-N8-O9-H15 179°,1.61
4,O1-C2-O3-H10 2°; O1-C2-C4-C5 -118°; C2-C4-C5-C6 65°; C4-C5-C6-Cl7 -95°; C6-N8-O9-H15 179°,1.64

## COc1ccncc1C(=O)c1ccc(CO)c2ccc(C)c(C)c12

conformer,shape,relative energy (kcal/mol)
1,C1-O2-C3-C4 11°; C7-C8-C9-O10 29°; C8-C9-C11-C12 -124°; C13-C14-C15-O16 -116°; C14-C15-O16-H35 49°,0.00
2,C1-O2-C3-C4 -7°; C7-C8-C9-O10 -30°; C8-C9-C11-C12 121°; C13-C14-C15-O16 -106°; C14-C15-O16-H35 -55°,0.65
3,C1-O2-C3-C4 4°; C7-C8-C9-O10 35°; C8-C9-C11-C12 53°; C13-C14-C15-O16 -1°; C14-C15-O16-H35 178°,0.68
4,C1-O2-C3-C4 2°; C7-C8-C9-O10 -143°; C8-C9-C11-C12 -120°; C13-C14-C15-O16 115°; C14-C15-O16-H35 -52°,0.90
5,C1-O2-C3-C4 -4°; C7-C8-C9-O10 -31°; C8-C9-C11-C12 -58°; C13-C14-C15-O16 112°; C14-C15-O16-H35 180°,1.17

## O=C(O)C=C=CC1CCC1

conformer,shape,relative energy (kcal/mol)
1,O1-C2-O3-H11 0°; O1-C2-C4-C5 180°; C5-C6-C7-C8 -110°,0.00
2,O1-C2-O3-H11 0°; O1-C2-C4-C5 -180°; C5-C6-C7-C8 -128°,0.20
3,O1-C2-O3-H11 0°; O1-C2-C4-C5 2°; C5-C6-C7-C8 4°,0.26
4,O1-C2-O3-H11 0°; O1-C2-C4-C5 1°; C5-C6-C7-C8 125°,0.58
5,O1-C2-O3-H11 0°; O1-C2-C4-C5 1°; C5-C6-C7-C8 -58°,1.71